Bond lengths and angles, calculated (gas phase, atoms numbered as in the SMILES, hydrogens last)

**C#C/C=C/[C@H](OC=C)c1ccc(N)cc1**

| bond | length (Å) |
| --- | --- |
| C1#C2 | 1.208 |
| C2-C3 | 1.426 |
| C3=C4 | 1.338 |
| C4-C5 | 1.502 |
| C5-O6 | 1.429 |
| O6-C7 | 1.357 |
| C7=C8 | 1.333 |
| C5-C9 | 1.505 |
| C9:C10 | 1.391 |
| C10:C11 | 1.389 |
| C11:C12 | 1.396 |
| C12-N13 | 1.395 |
| C12:C14 | 1.397 |
| C14:C15 | 1.387 |
| C15:C9 | 1.392 |

| angle | value (degrees) |
| --- | --- |
| C1-C2-C3 | 178.6 |
| C2-C3-C4 | 122.7 |
| C3-C4-C5 | 124.6 |
| C4-C5-O6 | 104.9 |
| C4-C5-C9 | 114.1 |
| O6-C5-C9 | 112.5 |
| C5-O6-C7 | 117.0 |
| O6-C7-C8 | 128.4 |
| C5-C9-C10 | 120.4 |
| C5-C9-C15 | 121.0 |
| C10-C9-C15 | 118.5 |
| C9-C10-C11 | 121.1 |
| C10-C11-C12 | 120.3 |
| C11-C12-N13 | 120.7 |

**C#C/C=C\[C@H](OC=C)c1ccc(N)cc1**

| bond | length (Å) |
| --- | --- |
| C1#C2 | 1.208 |
| C2-C3 | 1.426 |
| C3=C4 | 1.340 |
| C4-C5 | 1.502 |
| C5-O6 | 1.424 |
| O6-C7 | 1.358 |
| C7=C8 | 1.333 |
| C5-C9 | 1.509 |
| C9:C10 | 1.394 |
| C10:C11 | 1.386 |
| C11:C12 | 1.397 |
| C12-N13 | 1.398 |
| C12:C14 | 1.395 |
| C14:C15 | 1.389 |
| C15:C9 | 1.391 |

| angle | value (degrees) |
| --- | --- |
| C1-C2-C3 | 179.2 |
| C2-C3-C4 | 123.6 |
| C3-C4-C5 | 125.0 |
| C4-C5-O6 | 110.2 |
| C4-C5-C9 | 109.8 |
| O6-C5-C9 | 108.0 |
| C5-O6-C7 | 116.9 |
| O6-C7-C8 | 128.5 |
| C5-C9-C10 | 119.1 |
| C5-C9-C15 | 122.2 |
| C10-C9-C15 | 118.7 |
| C9-C10-C11 | 121.0 |
| C10-C11-C12 | 120.4 |
| C11-C12-N13 | 120.5 |

**CC(=O)OCC[C@H](CC=O)C(F)(F)F**

| bond | length (Å) |
| --- | --- |
| C1-C2 | 1.498 |
| C2=O3 | 1.206 |
| C2-O4 | 1.346 |
| O4-C5 | 1.434 |
| C5-C6 | 1.519 |
| C6-C7 | 1.528 |
| C7-C8 | 1.528 |
| C8-C9 | 1.506 |
| C9=O10 | 1.206 |
| C7-C11 | 1.509 |
| C11-F12 | 1.343 |
| C11-F13 | 1.338 |
| C11-F14 | 1.338 |

| angle | value (degrees) |
| --- | --- |
| C1-C2-O3 | 125.6 |
| C1-C2-O4 | 111.1 |
| O3-C2-O4 | 123.4 |
| C2-O4-C5 | 114.8 |
| O4-C5-C6 | 111.3 |
| C5-C6-C7 | 109.9 |
| C6-C7-C8 | 111.9 |
| C6-C7-C11 | 110.6 |
| C8-C7-C11 | 110.1 |
| C7-C8-C9 | 114.2 |
| C8-C9-O10 | 124.4 |
| C7-C11-F12 | 111.9 |
| C7-C11-F13 | 111.7 |
| C7-C11-F14 | 111.8 |

**SN1CCCCC1**

| bond | length (Å) |
| --- | --- |
| S1-N2 | 1.691 |
| N2-C3 | 1.463 |
| C3-C4 | 1.520 |
| C4-C5 | 1.523 |
| C5-C6 | 1.523 |
| C6-C7 | 1.520 |
| C7-N2 | 1.463 |

| angle | value (degrees) |
| --- | --- |
| S1-N2-C3 | 113.3 |
| S1-N2-C7 | 113.3 |
| C3-N2-C7 | 111.9 |
| N2-C3-C4 | 110.4 |
| C3-C4-C5 | 110.7 |
| C4-C5-C6 | 110.0 |
| C5-C6-C7 | 110.8 |
| C6-C7-N2 | 110.4 |

**CSc1cccc(O)c1**

| bond | length (Å) |
| --- | --- |
| C1-S2 | 1.795 |
| S2-C3 | 1.757 |
| C3:C4 | 1.401 |
| C4:C5 | 1.384 |
| C5:C6 | 1.393 |
| C6:C7 | 1.387 |
| C7-O8 | 1.365 |
| C7:C9 | 1.393 |
| C9:C3 | 1.390 |

| angle | value (degrees) |
| --- | --- |
| C1-S2-C3 | 102.8 |
| S2-C3-C4 | 116.3 |
| S2-C3-C9 | 123.8 |
| C4-C3-C9 | 119.9 |
| C3-C4-C5 | 119.7 |
| C4-C5-C6 | 120.9 |
| C5-C6-C7 | 118.9 |
| C6-C7-O8 | 122.5 |
| C6-C7-C9 | 121.0 |
| O8-C7-C9 | 116.5 |
| C7-C9-C3 | 119.5 |

**C/C=C\C(=O)OCS**

| bond | length (Å) |
| --- | --- |
| C1-C2 | 1.491 |
| C2=C3 | 1.339 |
| C3-C4 | 1.474 |
| C4=O5 | 1.208 |
| C4-O6 | 1.353 |
| O6-C7 | 1.426 |
| C7-S8 | 1.799 |

| angle | value (degrees) |
| --- | --- |
| C1-C2-C3 | 128.5 |
| C2-C3-C4 | 125.4 |
| C3-C4-O5 | 127.8 |
| C3-C4-O6 | 109.7 |
| O5-C4-O6 | 122.5 |
| C4-O6-C7 | 114.7 |
| O6-C7-S8 | 114.1 |